# Bond lengths and angles (calculated, isolated molecules, atoms numbered as in the SMILES, hydrogens last)

## CC(C)(C)C#CCC=O

bond: length (Å)
C1-C2: 1.531
C2-C3: 1.531
C2-C4: 1.532
C2-C5: 1.470
C5#C6: 1.208
C6-C7: 1.460
C7-C8: 1.516
C8=O9: 1.204

angle: value (degrees)
C1-C2-C3: 109.7
C1-C2-C4: 109.6
C1-C2-C5: 109.3
C3-C2-C4: 109.7
C3-C2-C5: 109.4
C4-C2-C5: 109.1
C2-C5-C6: 178.8
C5-C6-C7: 177.0
C6-C7-C8: 111.2
C7-C8-O9: 123.4

## CC(C)(C)C#CCCO

bond: length (Å)
C1-C2: 1.531
C2-C3: 1.531
C2-C4: 1.531
C2-C5: 1.471
C5#C6: 1.209
C6-C7: 1.463
C7-C8: 1.526
C8-O9: 1.413

angle: value (degrees)
C1-C2-C3: 109.6
C1-C2-C4: 109.7
C1-C2-C5: 109.4
C3-C2-C4: 109.6
C3-C2-C5: 109.3
C4-C2-C5: 109.2
C2-C5-C6: 178.4
C5-C6-C7: 175.9
C6-C7-C8: 110.6
C7-C8-O9: 111.9

## CC(C)(C)C#CCCc1ccccc1

bond: length (Å)
C1-C2: 1.531
C2-C3: 1.532
C2-C4: 1.531
C2-C5: 1.470
C5#C6: 1.208
C6-C7: 1.462
C7-C8: 1.539
C8-C9: 1.503
C9:C10: 1.394
C10:C11: 1.391
C11:C12: 1.391
C12:C13: 1.391
C13:C14: 1.390
C14:C9: 1.395

angle: value (degrees)
C1-C2-C3: 109.7
C1-C2-C4: 109.7
C1-C2-C5: 109.7
C3-C2-C4: 109.5
C3-C2-C5: 109.0
C4-C2-C5: 109.3
C2-C5-C6: 178.5
C5-C6-C7: 176.7
C6-C7-C8: 112.2
C7-C8-C9: 112.5
C8-C9-C10: 120.9
C8-C9-C14: 120.5
C10-C9-C14: 118.6
C9-C10-C11: 120.8

## CC(C)(C)C#CCS(C)(=O)=O

bond: length (Å)
C1-C2: 1.531
C2-C3: 1.532
C2-C4: 1.531
C2-C5: 1.470
C5#C6: 1.207
C6-C7: 1.451
C7-S8: 1.795
S8-C9: 1.764
S8=O10: 1.433
S8=O11: 1.431

angle: value (degrees)
C1-C2-C3: 109.8
C1-C2-C4: 109.9
C1-C2-C5: 109.2
C3-C2-C4: 109.8
C3-C2-C5: 108.9
C4-C2-C5: 109.3
C2-C5-C6: 179.4
C5-C6-C7: 177.7
C6-C7-S8: 112.9
C7-S8-C9: 103.6
C7-S8-O10: 106.3
C7-S8-O11: 108.5
C9-S8-O10: 108.6
C9-S8-O11: 108.3